Distorted molecules: computed positions (Å) and forces (kcal/mol/Å, ±0.2); atoms in the order of the SMILES, hydrogens last

O=[N+]([O-])c1ccc(/C=C(\O)CC(F)F)cc1

Energy above the relaxed shape: 166.7 kcal/mol

25
positions, forces
O 2.134 0.567 4.969 241.3 134.5 52.8
N 1.216 0.083 4.656 -352.5 -208.0 -19.9
O 0.375 -0.575 5.508 57.7 43.3 -42.4
C 0.574 -0.070 3.264 29.3 18.2 -11.2
C 1.347 0.697 2.289 -18.4 -59.2 154.6
C 0.980 0.579 1.084 -73.4 -1.3 -153.5
C -0.249 -0.127 0.776 44.4 60.1 -175.7
C -0.945 -0.149 -0.892 137.8 34.6 225.3
C -0.304 0.555 -1.720 -51.1 -59.0 -177.6
O 0.808 1.193 -1.812 91.7 34.8 -61.0
C -0.966 0.170 -3.123 1.9 64.2 -9.0
C -0.154 -0.654 -4.213 -175.5 143.7 46.2
F -0.983 -0.624 -5.304 26.1 -22.6 -2.2
F 0.813 0.137 -4.340 136.4 59.6 -62.3
C -0.919 -0.850 1.604 -46.0 -26.0 67.6
C -0.603 -0.855 2.924 95.6 58.6 68.3
H 2.204 1.201 2.591 28.7 20.8 14.5
H 1.478 1.177 0.329 -4.4 -9.4 -4.7
H -1.797 -0.603 -0.783 -103.6 -53.8 -13.0
H 1.173 1.142 -2.830 -36.7 6.3 90.0
H -1.399 1.190 -3.468 31.5 -33.9 -16.5
H -1.857 -0.312 -2.986 -49.9 -37.1 21.5
H 0.118 -1.511 -3.855 32.1 -129.7 23.6
H -1.884 -1.195 1.457 -36.2 -23.8 -27.4
H -1.207 -1.218 3.711 -7.0 -14.9 11.9

C=C(F)/C=C/CC

Energy above the relaxed shape: 85.0 kcal/mol

16
positions, forces
C 1.667 2.272 -1.166 270.8 18.7 63.7
C 0.578 1.734 -1.209 -108.9 -176.9 111.1
F -0.354 2.220 -1.880 -96.5 37.2 -62.9
C 0.159 0.459 -0.253 193.0 92.9 -71.4
C -0.948 -0.095 -0.421 -130.5 -30.5 72.3
C -1.390 -1.175 0.621 -36.5 43.0 -30.8
C -0.352 -1.812 1.390 88.0 -41.7 13.4
H 2.721 1.783 -0.564 -86.6 31.5 -38.0
H 1.945 3.081 -1.739 6.4 38.9 -25.6
H 1.123 -0.046 0.105 -41.6 22.5 6.3
H -1.742 0.444 -0.937 1.2 -9.5 -3.4
H -1.759 -1.766 -0.117 -32.5 -73.2 -37.3
H -2.292 -0.964 1.215 9.6 19.4 -4.9
H 0.066 -1.044 2.194 -8.8 -46.5 -38.0
H -0.581 -2.853 1.828 -5.3 45.5 -3.9
H 0.445 -2.178 0.565 -22.0 28.7 49.4

C=C[C@@](N)(O)CC(C)C

Energy above the relaxed shape: 45.5 kcal/mol

24
positions, forces
C -2.300 0.481 1.335 -269.5 -80.4 23.9
C -1.126 0.770 1.421 235.0 37.0 0.2
C 0.034 -0.245 1.375 -36.9 -9.8 -86.4
N 0.843 -0.269 2.546 -29.8 -45.2 -4.9
O -0.609 -1.531 1.146 24.7 14.7 28.9
C 0.944 0.030 0.035 59.1 -24.6 124.5
C 0.304 0.281 -1.228 -47.0 15.1 -58.2
C -0.512 -0.948 -1.772 89.3 8.1 -16.2
C 1.350 0.712 -2.281 35.7 -24.0 15.1
H -3.098 1.243 1.547 19.4 -14.2 -17.0
H -2.774 -0.621 1.379 36.7 58.5 -9.7
H -0.742 1.794 1.442 -7.9 -2.4 4.9
H 1.416 0.520 2.540 21.5 31.4 14.4
H 0.206 -0.355 3.340 15.4 10.8 -0.8
H 0.110 -2.088 1.453 -3.9 -16.0 -2.8
H 1.758 -0.877 0.018 -43.3 49.4 -1.7
H 1.462 0.943 0.467 3.3 -15.5 -27.8
H -0.421 1.135 -1.117 12.7 -15.8 -0.2
H 0.257 -1.774 -1.958 -26.7 16.4 13.9
H -0.846 -0.710 -2.749 -16.1 8.1 -21.2
H -1.279 -1.233 -1.141 -30.7 -16.3 26.3
H 0.918 0.957 -3.250 -1.2 -6.5 0.4
H 1.941 1.597 -1.957 -10.6 -12.2 -0.9
H 2.118 -0.160 -2.368 -29.3 33.4 -4.7

O=C(O)C/N=C/C=C/[SiH3]

Energy above the relaxed shape: 68.0 kcal/mol

18
positions, forces
O -2.852 1.271 3.433 -5.9 -10.9 66.8
C -2.178 0.426 2.896 -91.7 184.9 -131.1
O -1.711 -0.634 3.248 74.4 -139.7 35.3
C -2.107 0.874 1.346 125.0 -126.9 100.7
N -0.957 -0.025 0.929 -17.5 26.8 -52.1
C -0.364 0.442 -0.098 60.8 -24.4 -29.6
C 0.725 -0.447 -0.831 -142.5 51.1 131.0
C 1.439 0.031 -1.712 125.3 118.7 -178.9
Si 2.800 -0.972 -2.658 -11.5 31.3 16.9
H -1.160 -1.056 2.496 -23.6 26.7 20.9
H -2.878 0.496 0.858 -87.3 -23.8 -46.2
H -1.795 1.807 1.187 7.1 87.2 -4.0
H -0.433 1.510 -0.538 -9.2 -36.7 15.4
H 0.832 -1.368 -0.442 3.9 -73.8 26.5
H 1.349 1.207 -2.096 -2.2 -69.9 27.3
H 2.516 -1.091 -4.096 -2.5 -1.2 -0.2
H 4.103 -0.266 -2.501 -5.1 -3.9 -1.1
H 2.824 -2.242 -1.974 2.6 -15.4 2.2